Bond strengths of N#CNNc1cnno1, computed (gas phase, 298.15 K, some bonds left out, ±0.02 eV):

bond	radicals formed	bond dissociation enthalpy (eV)
C-H	N#CNNc1[c]nno1 + [H]	5.336
C-N	[C]#N + [NH]Nc1cnno1	3.899
N-H	N#C[N]Nc1cnno1 + [H]	3.325
N-H	N#CN[N]c1cnno1 + [H]	3.304
N-N	N#C[NH] + [NH]c1cnno1	1.630